Acidities (calculated, gas phase, 298.15 K, ±2 kJ/mol)

O=C(O)CC(=O)OOC(F)(F)F:

ion formed: atom; deprotonation enthalpy (kJ/mol)
O=C(O)[CH-]C(=O)OOC(F)(F)F: C; 1346.7
O=C([O-])CC(=O)OOC(F)(F)F: O; 1372.4

O=C(O)CC(=O)OOc1ccccc1:

O=C([O-])CC(=O)OOc1ccccc1: O; 1367.5
O=C(O)[CH-]C(=O)OOc1ccccc1: C; 1400.8